# Tautomers, computed (gas phase, 298.15 K, from a machine-learned potential, ±1.9 kJ/mol)

{"tautomer_a": "CC(C)(C[N+](=O)[O-])C(F)(F)F", "tautomer_b": "CC(C)(C=[N+]([O-])O)C(F)(F)F", "delta_h_a_to_b_kj_per_mol": 48, "delta_g_a_to_b_kj_per_mol": 48}
{"tautomer_a": "C#CC[N+](=O)[O-]", "tautomer_b": "C#CC=[N+]([O-])O", "delta_h_a_to_b_kj_per_mol": 29, "delta_g_a_to_b_kj_per_mol": 30}
{"tautomer_a": "COC(=O)CC(O)COO", "tautomer_b": "COC(O)=CC(O)COO", "delta_h_a_to_b_kj_per_mol": 103, "delta_g_a_to_b_kj_per_mol": 106}